# Computed conformers (isolated molecules, atoms numbered as in the SMILES, hydrogens last, machine-learned potential, ±0.4 kJ/mol)

## C=COC/C=C\CCl

conformer: shape | ΔE (kJ/mol)
- 1: C1-C2-O3-C4 0°; C2-O3-C4-C5 -179°; O3-C4-C5-C6 -120°; C5-C6-C7-Cl8 -108° | 0.0
- 2: C1-C2-O3-C4 -2°; C2-O3-C4-C5 76°; O3-C4-C5-C6 -142°; C5-C6-C7-Cl8 116° | 0.6
- 3: C1-C2-O3-C4 0°; C2-O3-C4-C5 178°; O3-C4-C5-C6 73°; C5-C6-C7-Cl8 121° | 0.9
- 4: C1-C2-O3-C4 0°; C2-O3-C4-C5 76°; O3-C4-C5-C6 -143°; C5-C6-C7-Cl8 -104° | 2.7

17
C=COC/C=C\CCl conformer 1, 0.0 kJ/mol
C 0.56 -2.28 -1.87
C 0.34 -1.05 -2.32
O -0.17 0.00 -1.64
C -0.50 -0.25 -0.28
C -1.06 1.00 0.30
C -0.58 1.69 1.33
C 0.66 1.36 2.10
Cl 0.24 0.74 3.73
H 0.35 -2.60 -0.86
H 0.98 -3.01 -2.55
H 0.56 -0.76 -3.34
H -1.24 -1.05 -0.23
H 0.39 -0.59 0.26
H -1.96 1.37 -0.19
H -1.12 2.56 1.67
H 1.27 0.61 1.62
H 1.26 2.25 2.27

17
C=COC/C=C\CCl conformer 2, 0.6 kJ/mol
C -1.74 1.11 0.64
C -2.13 -0.10 1.03
O -1.58 -1.30 0.73
C -0.46 -1.28 -0.15
C 0.79 -0.83 0.55
C 1.75 -0.05 0.05
C 1.76 0.54 -1.31
Cl 1.72 2.34 -1.20
H -2.32 1.96 0.97
H -0.87 1.30 0.03
H -2.99 -0.24 1.66
H -0.35 -2.32 -0.47
H -0.69 -0.67 -1.02
H 0.90 -1.21 1.56
H 2.60 0.19 0.68
H 0.91 0.25 -1.91
H 2.68 0.31 -1.84

17
C=COC/C=C\CCl conformer 3, 0.9 kJ/mol
C 0.36 -1.25 -2.62
C -0.61 -1.36 -1.70
O -0.88 -0.51 -0.69
C -0.03 0.63 -0.60
C -0.49 1.48 0.55
C -0.31 1.15 1.83
C 0.35 -0.09 2.30
Cl 1.79 0.31 3.29
H 1.06 -0.44 -2.65
H 0.44 -2.03 -3.37
H -1.30 -2.19 -1.70
H -0.08 1.19 -1.53
H 1.00 0.30 -0.46
H -1.02 2.39 0.31
H -0.67 1.82 2.61
H 0.69 -0.72 1.48
H -0.30 -0.67 2.94

17
C=COC/C=C\CCl conformer 4, 2.7 kJ/mol
C 1.33 -1.06 -1.46
C 0.90 -2.10 -0.75
O 0.24 -2.10 0.44
C -0.04 -0.83 1.01
C -1.17 -0.14 0.32
C -1.29 1.16 0.06
C -0.26 2.19 0.35
Cl -0.73 3.16 1.79
H 1.86 -1.25 -2.37
H 1.17 -0.03 -1.17
H 1.07 -3.12 -1.07
H 0.87 -0.23 1.03
H -0.32 -1.05 2.04
H -1.99 -0.80 0.05
H -2.21 1.52 -0.39
H -0.17 2.91 -0.46
H 0.72 1.77 0.57

## CP(C)O[C@H](C#Cc1nnon1)c1nnsn1

- 1: C1-P2-O4-C5 108°; P2-O4-C5-C6 -76°; O4-C5-C13-N14 -91° | 0.0
- 2: C1-P2-O4-C5 110°; P2-O4-C5-C6 -81°; O4-C5-C13-N14 -84° | 0.2
- 3: C1-P2-O4-C5 145°; P2-O4-C5-C6 -128°; O4-C5-C13-N14 -68° | 1.2
- 4: C1-P2-O4-C5 148°; P2-O4-C5-C6 -159°; O4-C5-C13-N14 -134° | 4.7
- 5: C1-P2-O4-C5 116°; P2-O4-C5-C6 63°; O4-C5-C13-N14 -70° | 5.4

## C=CCOC(=O)/C=C\C#N

- 1: C1-C2-C3-O4 -1°; C2-C3-O4-C5 -179°; C3-O4-C5-O6 0°; O4-C5-C7-C8 1° | 0.0
- 2: C1-C2-C3-O4 -129°; C2-C3-O4-C5 178°; C3-O4-C5-O6 -3°; O4-C5-C7-C8 -14° | 1.8
- 3: C1-C2-C3-O4 117°; C2-C3-O4-C5 81°; C3-O4-C5-O6 -1°; O4-C5-C7-C8 -172° | 2.3
- 4: C1-C2-C3-O4 -124°; C2-C3-O4-C5 -179°; C3-O4-C5-O6 0°; O4-C5-C7-C8 180° | 2.7
- 5: C1-C2-C3-O4 0°; C2-C3-O4-C5 179°; C3-O4-C5-O6 0°; O4-C5-C7-C8 -180° | 3.4

17
C=CCOC(=O)/C=C\C#N conformer 1, 0.0 kJ/mol
C 0.98 2.00 1.26
C 1.89 1.08 0.97
C 1.66 -0.19 0.23
O 0.27 -0.31 -0.12
C -0.03 -1.44 -0.77
O 0.76 -2.29 -1.07
C -1.47 -1.56 -1.12
C -2.46 -0.70 -0.87
C -2.36 0.55 -0.20
N -2.38 1.58 0.33
H -0.06 1.89 0.97
H 1.26 2.89 1.80
H 2.92 1.22 1.27
H 2.25 -0.23 -0.69
H 1.95 -1.05 0.83
H -1.70 -2.48 -1.64
H -3.47 -0.95 -1.19

17
C=CCOC(=O)/C=C\C#N conformer 2, 1.8 kJ/mol
C 2.98 -0.08 1.29
C 1.82 0.49 0.99
C 0.50 -0.14 1.30
O -0.27 -0.13 0.08
C -1.48 -0.68 0.17
O -1.92 -1.22 1.15
C -2.25 -0.57 -1.09
C -1.98 0.22 -2.14
C -0.87 1.12 -2.25
N -0.02 1.88 -2.42
H 3.02 -1.06 1.75
H 3.92 0.41 1.08
H 1.78 1.46 0.51
H -0.05 0.42 2.05
H 0.61 -1.17 1.64
H -3.14 -1.18 -1.12
H -2.65 0.23 -2.98

17
C=CCOC(=O)/C=C\C#N conformer 3, 2.3 kJ/mol
C 1.66 -1.69 -2.54
C 1.34 -0.78 -1.63
C 0.09 0.04 -1.71
O -0.78 -0.23 -0.58
C -0.45 0.42 0.55
O 0.48 1.17 0.67
C -1.42 0.09 1.62
C -1.45 0.71 2.80
C -0.59 1.77 3.20
N 0.04 2.64 3.64
H 2.58 -2.26 -2.48
H 1.00 -1.89 -3.38
H 2.00 -0.58 -0.79
H -0.50 -0.24 -2.58
H 0.32 1.10 -1.72
H -2.14 -0.70 1.41
H -2.19 0.42 3.54

17
C=CCOC(=O)/C=C\C#N conformer 4, 2.7 kJ/mol
C -3.00 1.99 -0.74
C -2.50 0.78 -0.51
C -1.33 0.54 0.38
O -0.32 -0.14 -0.39
C 0.79 -0.44 0.30
O 0.96 -0.19 1.46
C 1.76 -1.14 -0.58
C 2.96 -1.56 -0.16
C 3.47 -1.41 1.16
N 4.00 -1.35 2.19
H -2.56 2.87 -0.29
H -3.87 2.13 -1.36
H -2.94 -0.10 -0.97
H -0.92 1.48 0.76
H -1.59 -0.09 1.23
H 1.47 -1.30 -1.61
H 3.62 -2.06 -0.86

## C=C[C@H]1C[C@H]1C

conformer: shape; ΔE (kJ/mol)
- 1: C1-C2-C3-C4 148°; 0.0
- 2: C1-C2-C3-C4 18°; 2.4

16
C=C[C@H]1C[C@H]1C conformer 1, 0.0 kJ/mol
C -0.49 -1.97 -1.62
C -0.55 -0.84 -0.92
C 0.63 -0.05 -0.52
C 0.54 1.45 -0.41
C 0.70 0.63 0.83
C -0.43 0.52 1.83
H -1.38 -2.51 -1.90
H 0.46 -2.38 -1.94
H -1.52 -0.46 -0.63
H 1.57 -0.44 -0.89
H 1.37 2.04 -0.77
H -0.44 1.89 -0.59
H 1.69 0.64 1.27
H -0.40 -0.44 2.35
H -1.40 0.61 1.35
H -0.35 1.31 2.57

16
C=C[C@H]1C[C@H]1C conformer 2, 2.4 kJ/mol
C -0.97 0.89 -1.78
C -1.28 0.63 -0.51
C -0.85 -0.56 0.26
C 0.30 -1.42 -0.16
C 0.44 -0.56 1.06
C 1.37 0.63 1.03
H -1.32 1.79 -2.27
H -0.37 0.21 -2.37
H -1.90 1.34 0.02
H -1.67 -1.07 0.75
H 0.20 -2.49 -0.04
H 0.85 -1.11 -1.04
H 0.38 -1.07 2.01
H 1.34 1.11 0.05
H 1.09 1.37 1.78
H 2.39 0.32 1.23

## C=C[C@H]1C[C@@H]1C

- 1: C1-C2-C3-C4 15°; 0.0
- 2: C1-C2-C3-C4 -88°; 1.0

16
C=C[C@H]1C[C@@H]1C conformer 1, 0.0 kJ/mol
C -2.10 -1.51 -0.36
C -0.86 -1.51 0.13
C 0.23 -0.57 -0.25
C -0.05 0.70 -1.00
C 0.36 0.76 0.45
C 1.71 1.28 0.83
H -2.83 -2.21 -0.01
H -2.40 -0.81 -1.13
H -0.60 -2.24 0.88
H 1.18 -1.05 -0.47
H 0.68 1.02 -1.73
H -1.07 0.93 -1.25
H -0.45 0.98 1.14
H 2.04 0.87 1.79
H 2.45 1.00 0.08
H 1.71 2.36 0.91

16
C=C[C@H]1C[C@@H]1C conformer 2, 1.0 kJ/mol
C -1.61 -0.37 1.81
C -1.25 -1.07 0.73
C -0.14 -0.73 -0.19
C -0.40 0.18 -1.37
C 0.48 0.63 -0.24
C 1.96 0.76 -0.46
H -1.08 0.52 2.11
H -2.45 -0.68 2.41
H -1.81 -1.97 0.48
H 0.53 -1.56 -0.40
H -1.39 0.61 -1.44
H 0.07 -0.05 -2.31
H 0.05 1.37 0.43
H 2.21 1.72 -0.91
H 2.51 0.67 0.48
H 2.32 -0.02 -1.13

## N[C@H]1CCC[C@]2(C=O)[C@H](C(=O)Nc3cnns3)CC[C@H]12

conformer: shape | ΔE (kJ/mol)
- 1: H21-N1-C2-C3 57°; C5-C6-C7-O8 -129°; C6-C9-C10-O11 -99°; C9-C10-N12-C13 -176°; C10-N12-C13-C14 178°; N1 on C2 axial; C7 on C6 axial; C9 on C6 equatorial; C19 on C20 axial; hydrogen bond N12-H···O8 2.02 Å | 0.0
- 2: H21-N1-C2-C3 175°; C5-C6-C7-O8 -114°; C6-C9-C10-O11 -102°; C9-C10-N12-C13 -174°; C10-N12-C13-C14 -6°; N1 on C2 axial; C7 on C6 axial; C9 on C6 equatorial; C19 on C20 axial; hydrogen bond N12-H···O8 1.96 Å | 11.4
- 3: H21-N1-C2-C3 83°; C5-C6-C7-O8 -127°; C6-C9-C10-O11 -98°; C9-C10-N12-C13 -176°; C10-N12-C13-C14 178°; N1 on C2 axial; C7 on C6 axial; C9 on C6 equatorial; C19 on C20 axial; hydrogen bond N12-H···O8 2.02 Å | 13.6
- 4: H21-N1-C2-C3 179°; C5-C6-C7-O8 -108°; C6-C9-C10-O11 -103°; C9-C10-N12-C13 -176°; C10-N12-C13-C14 176°; hydrogen bond N12-H···O8 2.01 Å | 14.0
- 5: H21-N1-C2-C3 -175°; C5-C6-C7-O8 -136°; C6-C9-C10-O11 -96°; C9-C10-N12-C13 -176°; C10-N12-C13-C14 178°; N1 on C2 axial; C7 on C6 axial; C9 on C6 equatorial; C19 on C20 axial; hydrogen bond N12-H···O8 2.09 Å | 15.1